Computed reaction thermochemistry (isolated molecules, 298.15 K, ±0.7 kcal/mol)

{"reaction": "COOCC=CCC(N)=O + hydrogen bromide, Br → COOCC(Br)CCC(N)=O", "type": "addition of hydrogen bromide to the C=C bond", "reaction_enthalpy_kcal_per_mol": -17.2}
{"reaction": "COOCC=CCC(N)=O + bromine, BrBr → COOCC(Br)C(Br)CC(N)=O", "type": "addition of bromine to the C=C bond", "reaction_enthalpy_kcal_per_mol": -28.7}
{"reaction": "COOCC=CCC(N)=O + methane, C → CC=CCC(N)=O + COOC", "type": "exchange of groups with methane", "reaction_enthalpy_kcal_per_mol": 5.9}
{"reaction": "COOCC=CCC(N)=O + methane, C → acetamide, CC(N)=O + CC=CCOOC", "type": "exchange of groups with methane", "reaction_enthalpy_kcal_per_mol": 3.8}
{"reaction": "CS(=O)(=O)CC(O)=CC(=O)O + 1,3-butadiene, C=CC=C → CS(=O)(=O)CC1(O)CC=CCC1C(=O)O", "type": "Diels-Alder reaction with 1,3-butadiene", "reaction_enthalpy_kcal_per_mol": -29.4}
{"reaction": "CS(=O)(=O)CC(O)=CC(=O)O + chlorine, ClCl → CS(=O)(=O)C(Cl)C(O)=CC(=O)O + hydrogen chloride, Cl", "type": "chlorination of a saturated carbon", "reaction_enthalpy_kcal_per_mol": -22.5}
{"reaction": "CS(=O)(=O)CC(O)=CC(=O)O + water, O → CS(=O)(=O)CC(O)C(O)C(=O)O", "type": "addition of water to the C=C bond", "reaction_enthalpy_kcal_per_mol": 1.6}
{"reaction": "CS(=O)(=O)CC(O)=CC(=O)O + hydrogen bromide, Br → CS(=O)(=O)CC(O)(Br)CC(=O)O", "type": "addition of hydrogen bromide to the C=C bond", "reaction_enthalpy_kcal_per_mol": -8.3}